Conformers (computed, gas phase, atoms numbered as in the SMILES, hydrogens last, ±0.4 kJ/mol)

**O=C=C/C=C/Cl**

conformer: shape; ΔE (kJ/mol)
1: C2-C3-C4-C5 -180°; 0.00
2: C2-C3-C4-C5 -1°; 7.06

**O=C=C/C=C\Cl**

1: C2-C3-C4-C5 180°; 0.00
2: C2-C3-C4-C5 0°; 2.88

**C=CCSC(=O)Cc1ccccc1**

conformer: shape | ΔE (kJ/mol)
1: C1-C2-C3-S4 115°; C2-C3-S4-C5 81°; C3-S4-C5-O6 -1°; S4-C5-C7-C8 -99°; C5-C7-C8-C9 -74° | 0.00
2: C1-C2-C3-S4 -116°; C2-C3-S4-C5 -81°; C3-S4-C5-O6 2°; S4-C5-C7-C8 98°; C5-C7-C8-C9 67° | 0.00
3: C1-C2-C3-S4 115°; C2-C3-S4-C5 80°; C3-S4-C5-O6 -2°; S4-C5-C7-C8 -99°; C5-C7-C8-C9 101° | 0.01
4: C1-C2-C3-S4 -117°; C2-C3-S4-C5 -83°; C3-S4-C5-O6 2°; S4-C5-C7-C8 93°; C5-C7-C8-C9 73° | 0.03

**CN(C)c1cc(OC(F)(F)F)n[nH]1**

1: C1-N2-C4-C5 -153°; C5-C6-O7-C8 -69°; C6-O7-C8-F9 -55° | 0.00
2: C1-N2-C4-C5 18°; C5-C6-O7-C8 -180°; C6-O7-C8-F9 -61° | 0.85
3: C1-N2-C4-C5 18°; C5-C6-O7-C8 -1°; C6-O7-C8-F9 -61° | 0.92